Computed bond lengths and angles (isolated molecules, atoms numbered as in the SMILES, hydrogens last):

N#C[C@@H](CCl)CC=O

bond	length (Å)
N1#C2	1.156
C2-C3	1.466
C3-C4	1.527
C4-Cl5	1.782
C3-C6	1.527
C6-C7	1.503
C7=O8	1.207

angle	value (degrees)
N1-C2-C3	179.2
C2-C3-C4	110.8
C2-C3-C6	109.9
C4-C3-C6	113.5
C3-C4-Cl5	112.0
C3-C6-C7	112.8
C6-C7-O8	124.0

N#C[C@@H](CO)CC=O

bond	length (Å)
N1#C2	1.157
C2-C3	1.465
C3-C4	1.535
C4-O5	1.412
C3-C6	1.527
C6-C7	1.503
C7=O8	1.207

angle	value (degrees)
N1-C2-C3	176.6
C2-C3-C4	108.6
C2-C3-C6	110.2
C4-C3-C6	111.8
C3-C4-O5	112.0
C3-C6-C7	112.4
C6-C7-O8	124.1

N#CC[C@@H](Br)CC=O

bond	length (Å)
N1#C2	1.156
C2-C3	1.463
C3-C4	1.526
C4-Br5	1.950
C4-C6	1.515
C6-C7	1.506
C7=O8	1.208

angle	value (degrees)
N1-C2-C3	177.4
C2-C3-C4	112.2
C3-C4-Br5	109.6
C3-C4-C6	114.1
Br5-C4-C6	108.7
C4-C6-C7	113.2
C6-C7-O8	124.2

N#CC[C@@H](C=O)CC=O

bond	length (Å)
N1#C2	1.156
C2-C3	1.464
C3-C4	1.536
C4-C5	1.513
C5=O6	1.204
C4-C7	1.516
C7-C8	1.501
C8=O9	1.209

angle	value (degrees)
N1-C2-C3	177.6
C2-C3-C4	111.7
C3-C4-C5	110.4
C3-C4-C7	113.5
C5-C4-C7	111.6
C4-C5-O6	124.2
C4-C7-C8	113.4
C7-C8-O9	124.1

N#CC[C@@H](CC=O)Cc1ccc(Cl)cc1

bond	length (Å)
N1#C2	1.157
C2-C3	1.463
C3-C4	1.536
C4-C5	1.522
C5-C6	1.504
C6=O7	1.208
C4-C8	1.534
C8-C9	1.504
C9:C10	1.396
C10:C11	1.389
C11:C12	1.389
C12-Cl13	1.731
C12:C14	1.387
C14:C15	1.391
C15:C9	1.394

angle	value (degrees)
N1-C2-C3	177.1
C2-C3-C4	111.4
C3-C4-C5	111.4
C3-C4-C8	111.8
C5-C4-C8	110.1
C4-C5-C6	114.6
C5-C6-O7	124.3
C4-C8-C9	112.9
C8-C9-C10	120.4
C8-C9-C15	121.0
C10-C9-C15	118.5
C9-C10-C11	121.2
C10-C11-C12	119.1
C11-C12-Cl13	119.4

N#CC[C@@H](CC=O)Cc1ccccc1

bond	length (Å)
N1#C2	1.157
C2-C3	1.463
C3-C4	1.536
C4-C5	1.522
C5-C6	1.503
C6=O7	1.208
C4-C8	1.534
C8-C9	1.504
C9:C10	1.396
C10:C11	1.389
C11:C12	1.392
C12:C13	1.389
C13:C14	1.392
C14:C9	1.394

angle	value (degrees)
N1-C2-C3	177.3
C2-C3-C4	111.5
C3-C4-C5	111.5
C3-C4-C8	111.7
C5-C4-C8	110.2
C4-C5-C6	114.7
C5-C6-O7	124.4
C4-C8-C9	112.9
C8-C9-C10	120.3
C8-C9-C14	120.9
C10-C9-C14	118.7
C9-C10-C11	120.8
C10-C11-C12	120.1
C11-C12-C13	119.6